## Reaction energies, calculated (gas phase, 298.15 K, ±0.6 kcal/mol)

reaction: heat of reaction (kcal/mol); Gibbs energy of reaction (kcal/mol)
- CC(C)(C)C(C)(C)CF + ClCl (chlorine) ⇌ CC(C)(CF)C(C)(C)CCl + Cl (hydrogen chloride): -28.0; -27.3
- CC(C)(C)C(C)(C)CF + C (methane) ⇌ CC(C)(C)C (neopentane) + CC(C)CF: -1.3; -3.4
- CC(C)(C)C(C)(C)CF + ClCl (chlorine) ⇌ CC(C)(C)C(C)(C)C(F)Cl + Cl (hydrogen chloride): -29.7; -28.7
- CC(C)(C)C(C)(C)CN + C (methane) ⇌ CC(C)(C)CN + CC(C)C (isobutane): -1.5; -4.6
- CC(C)(C)C(C)(C)CN + C (methane) ⇌ CC (ethane) + CC(C)C(C)(C)CN: 2.0; -0.3
- CC(C)(C)C(C)(C)CN + ClCl (chlorine) ⇌ CC(C)(CN)C(C)(C)CCl + Cl (hydrogen chloride): -27.4; -26.7
- CC(C)(C)C(C)(C)CN + ClCl (chlorine) ⇌ CC(C)(C)C(C)(CN)CCl + Cl (hydrogen chloride): -27.9; -27.1
- CC(C)(C)C(C)(C)CO + ClCl (chlorine) ⇌ CC(C)(CO)C(C)(C)CCl + Cl (hydrogen chloride): -28.6; -28.0
- CC(C)(C)C(C)(C)CO + C (methane) ⇌ CC (ethane) + CC(C)C(C)(C)CO: 1.9; -0.3
- CC(C)(C)C(C)(C)CO + C (methane) ⇌ CC(C)(C)C(C)(C)C + CO (methanol): 4.7; 3.6
- CC(C)(C)C(C)(C)CO + ClCl (chlorine) ⇌ CC(C)(C)C(C)(C)C(O)Cl + Cl (hydrogen chloride): -33.0; -32.0
- CC(C)(C)C(C)(C)CS + ClCl (chlorine) ⇌ CC(C)(C)C(C)(CS)CCl + Cl (hydrogen chloride): -27.6; -26.6
- CC(C)(C)C(C)(C)CS + C (methane) ⇌ CC (ethane) + CC(C)C(C)(C)CS: 1.8; -0.4
- CC(C)(C)C(C)(C)CS + C (methane) ⇌ CC(C)(C)C (neopentane) + CC(C)CS: -1.7; -4.0
- CC(C)(C)C(C)(C)CS + ClCl (chlorine) ⇌ CC(C)(CS)C(C)(C)CCl + Cl (hydrogen chloride): -26.7; -26.4
- CC(C)(C)C(F)(F)F + ClCl (chlorine) ⇌ CC(C)(CCl)C(F)(F)F + Cl (hydrogen chloride): -26.3; -26.4
- CC(C)(C)C(F)(F)F + C (methane) ⇌ CC(C)C (isobutane) + CC(F)(F)F: 4.3; 2.4
- CC(C)(C)C(F)(F)F + C (methane) ⇌ CC(C)(C)C (neopentane) + FC(F)F (fluoroform): 9.7; 8.8
- CC(C)(C)C(N)=O + C (methane) ⇌ CC(C)(C)C (neopentane) + NC=O (formamide): 6.2; 6.4
- CC(C)(C)C(N)=O + C (methane) ⇌ CC(C)C (isobutane) + CC(N)=O (acetamide): 3.1; 1.1
- CC(C)(C)C(N)=O + O (water) ⇌ CC(C)(C)C(=O)O + N (ammonia): -0.3; 0.7
- CC(C)(C)C(N)=O + ClCl (chlorine) ⇌ CC(C)(CCl)C(N)=O + Cl (hydrogen chloride): -29.4; -27.7
- CC(C)(C)CC(C)(C)C + C (methane) ⇌ 2 CC(C)(C)C (neopentane): -4.7; -5.0
- CC(C)(C)CC(C)(C)C + ClCl (chlorine) ⇌ CC(C)(C)CC(C)(C)CCl + Cl (hydrogen chloride): -29.3; -29.0
- CC(C)(C)CC(C)(C)C + ClCl (chlorine) ⇌ CC(C)(C)C(Cl)C(C)(C)C + Cl (hydrogen chloride): -27.7; -27.2
- CC(C)(C)CC(C)(C)F + C (methane) ⇌ CC(C)(C)C (neopentane) + CC(C)(C)F: -2.8; -3.4
- CC(C)(C)CC(C)(C)F + ClCl (chlorine) ⇌ CC(C)(F)CC(C)(C)CCl + Cl (hydrogen chloride): -29.5; -28.9
- CC(C)(C)CC(C)(C)F + ClCl (chlorine) ⇌ CC(C)(C)C(Cl)C(C)(C)F + Cl (hydrogen chloride): -28.2; -27.3
- CC(C)(C)CC(C)(C)O ⇌ CC(C)=CC(C)(C)C + O (water): 10.6; -1.7
- CC(C)(C)CC(C)(C)O + ClCl (chlorine) ⇌ CC(C)(C)C(Cl)C(C)(C)O + Cl (hydrogen chloride): -29.3; -28.1
- CC(C)(C)CC(C)(C)O + C (methane) ⇌ CC(C)C (isobutane) + CCC(C)(C)O: 0.4; -2.0
- CC(C)(C)CC(C)(C)O ⇌ C=C(C)CC(C)(C)C + O (water): 9.3; -2.3
- CC(C)(C)CC(F)(F)F + ClCl (chlorine) ⇌ CC(C)(CCl)CC(F)(F)F + Cl (hydrogen chloride): -28.6; -27.9
- CC(C)(C)CC(F)(F)F + ClCl (chlorine) ⇌ CC(C)(C)C(Cl)C(F)(F)F + Cl (hydrogen chloride): -24.0; -23.1
- CC(C)(C)CC(F)(F)F + C (methane) ⇌ CC(C)(C)C (neopentane) + CC(F)(F)F: -0.8; -1.2
- CC(C)(C)CC1CC1 + [H][H] (hydrogen) ⇌ CC(C)CC(C)(C)C: -35.1; -27.1
- CC(C)(C)CC1CC1 + C (methane) ⇌ CC(C)(C)C (neopentane) + CC1CC1 (methylcyclopropane): 1.9; 1.3
- CC(C)(C)CC1CC1 + [H][H] (hydrogen) ⇌ CCCCC(C)(C)C: -35.7; -28.4
- CC(C)(C)CC1CC1 + ClCl (chlorine) ⇌ CC(C)(C)C(Cl)C1CC1 + Cl (hydrogen chloride): -31.3; -30.4
- CC(C)(C)F + C (methane) ⇌ CC (ethane) + CC(C)F: 7.7; 5.9
- CC(C)(C)F + ClCl (chlorine) ⇌ CC(C)(F)CCl + Cl (hydrogen chloride): -27.0; -27.2